**Bond lengths and angles, computed (gas phase, atoms numbered as in the SMILES, hydrogens last)**

OC(O)(Cc1ccccc1)Cc1ccc(Cl)cc1:

bond: length (Å)
O1-C2: 1.407
C2-O3: 1.406
C2-C4: 1.531
C4-C5: 1.504
C5:C6: 1.395
C6:C7: 1.392
C7:C8: 1.389
C8:C9: 1.392
C9:C10: 1.389
C2-C11: 1.531
C11-C12: 1.503
C12:C13: 1.396
C13:C14: 1.389
C14:C15: 1.389
C15-Cl16: 1.732
C15:C17: 1.387
C17:C18: 1.391
C10:C5: 1.397
C18:C12: 1.395

angle: value (degrees)
O1-C2-O3: 110.6
O1-C2-C4: 106.3
O1-C2-C11: 111.4
O3-C2-C4: 111.6
O3-C2-C11: 106.2
C4-C2-C11: 110.8
C2-C4-C5: 112.7
C4-C5-C6: 120.4
C4-C5-C10: 120.9
C6-C5-C10: 118.7
C5-C6-C7: 120.8
C6-C7-C8: 120.0
C7-C8-C9: 119.7
C8-C9-C10: 120.3

C=CCCC(=N)OC[N+](=O)[O-]:

bond: length (Å)
C1=C2: 1.332
C2-C3: 1.496
C3-C4: 1.534
C4-C5: 1.497
C5=N6: 1.262
C5-O7: 1.369
O7-C8: 1.380
C8-N9: 1.515
N9=O10: 1.219
N9-O11: 1.213

angle: value (degrees)
C1-C2-C3: 124.1
C2-C3-C4: 112.1
C3-C4-C5: 112.5
C4-C5-N6: 130.1
C4-C5-O7: 110.2
N6-C5-O7: 119.8
C5-O7-C8: 115.5
O7-C8-N9: 111.3
C8-N9-O10: 114.4
C8-N9-O11: 119.0
O10-N9-O11: 126.6

Nc1ccco1:

bond: length (Å)
N1-C2: 1.386
C2:C3: 1.358
C3:C4: 1.437
C4:C5: 1.350
C5:O6: 1.374
O6:C2: 1.351

angle: value (degrees)
N1-C2-C3: 133.8
N1-C2-O6: 114.8
C3-C2-O6: 111.2
C2-C3-C4: 105.4
C3-C4-C5: 106.7
C4-C5-O6: 110.1
C5-O6-C2: 106.6

C=C[C@H]1C[C@H]2CCCS[C@H]2CC[C@]1(O)NCC1CCC1:

bond: length (Å)
C1=C2: 1.335
C2-C3: 1.508
C3-C4: 1.535
C4-C5: 1.533
C5-C6: 1.532
C6-C7: 1.523
C7-C8: 1.519
C8-S9: 1.805
S9-C10: 1.823
C10-C11: 1.532
C11-C12: 1.528
C12-C13: 1.527
C13-O14: 1.425
C13-N15: 1.455
N15-C16: 1.458
C16-C17: 1.515
C17-C18: 1.547
C18-C19: 1.547
C19-C20: 1.547
C13-C3: 1.555
C20-C17: 1.546
C10-C5: 1.531

angle: value (degrees)
C1-C2-C3: 125.5
C2-C3-C4: 113.7
C2-C3-C13: 109.5
C4-C3-C13: 113.5
C3-C4-C5: 112.0
C4-C5-C6: 112.5
C4-C5-C10: 114.2
C6-C5-C10: 111.6
C5-C6-C7: 114.8
C6-C7-C8: 111.2
C7-C8-S9: 111.7
C8-S9-C10: 99.1
S9-C10-C11: 107.8
S9-C10-C5: 112.9

C=C[C@H]1C[C@@H]2CCCS[C@H]2CC[C@]1(O)NCC1CCC1:

bond: length (Å)
C1=C2: 1.332
C2-C3: 1.504
C3-C4: 1.542
C4-C5: 1.533
C5-C6: 1.531
C6-C7: 1.523
C7-C8: 1.519
C8-S9: 1.804
S9-C10: 1.817
C10-C11: 1.525
C11-C12: 1.528
C12-C13: 1.527
C13-O14: 1.418
C13-N15: 1.464
N15-C16: 1.459
C16-C17: 1.509
C17-C18: 1.549
C18-C19: 1.545
C19-C20: 1.545
C13-C3: 1.564
C20-C17: 1.544
C10-C5: 1.528

angle: value (degrees)
C1-C2-C3: 123.0
C2-C3-C4: 110.4
C2-C3-C13: 113.2
C4-C3-C13: 115.9
C3-C4-C5: 117.6
C4-C5-C6: 108.7
C4-C5-C10: 112.5
C6-C5-C10: 111.2
C5-C6-C7: 114.3
C6-C7-C8: 112.2
C7-C8-S9: 112.0
C8-S9-C10: 98.8
S9-C10-C11: 106.3
S9-C10-C5: 111.6